## Electron affinities of radicals, computed (gas phase, 298.15 K, ±0.02 eV)

radical: anion; electron affinity (eV)
C#CCC=C[CH]C(C)=O: C#CCC=C[CH-]C(C)=O; 1.887
C#CCC=CCC([CH2])=O: C#CCC=CCC([CH2-])=O; 2.028
[C]#CCC=CCC(C)C: [C-]#CCC=CCC(C)C; 2.969
[C]#CCC=CCC=[N+]=[N-]: [C-]#CCC=CCC=[N+]=[N-]; 3.064
[C]#CCC=CCC(C)=O: [C-]#CCC=CCC(C)=O; 3.234